## Bond dissociation enthalpies, calculated (isolated molecules, 298.15 K, ±0.6 kcal/mol)

### C=CCNC(=O)c1cccc(C(F)(F)F)c1

bond  radicals formed                                         bond dissociation enthalpy (kcal/mol)
C-C   [CH]=C (vinyl radical) + [CH2]NC(=O)c1cccc(C(F)(F)F)c1  93.6
C-N   [CH2]C=C (allyl radical) + [NH]C(=O)c1cccc(C(F)(F)F)c1  80.1
C-N   C=CC[NH] + O=[C]c1cccc(C(F)(F)F)c1                      97.4
C-C   C=CCN[C]=O + FC(F)(F)c1c[c]ccc1                         101.3
C-C   C=CCNC(=O)c1c[c]ccc1 + F[C](F)F                         110.3
C-F   C=CCNC(=O)c1cccc([C](F)F)c1 + [F] (fluorine atom)       119.3
C-H   [CH]=CCNC(=O)c1cccc(C(F)(F)F)c1 + [H] (hydrogen atom)   111.1
C-H   C=[C]CNC(=O)c1cccc(C(F)(F)F)c1 + [H] (hydrogen atom)    109.3
C-H   C=C[CH]NC(=O)c1cccc(C(F)(F)F)c1 + [H] (hydrogen atom)   79.4
N-H   C=CC[N]C(=O)c1cccc(C(F)(F)F)c1 + [H] (hydrogen atom)    107.0
C-H   C=CCNC(=O)c1[c]ccc(C(F)(F)F)c1 + [H] (hydrogen atom)    111.6
C-H   C=CCNC(=O)c1c[c]cc(C(F)(F)F)c1 + [H] (hydrogen atom)    113.4
C-H   C=CCNC(=O)c1cc[c]c(C(F)(F)F)c1 + [H] (hydrogen atom)    114.4
C-H   C=CCNC(=O)c1[c]c(C(F)(F)F)ccc1 + [H] (hydrogen atom)    112.2

### C=CCNC(=O)c1cccc(C=C)c1

bond  radicals formed                                    bond dissociation enthalpy (kcal/mol)
C-C   [CH]=C (vinyl radical) + [CH2]NC(=O)c1cccc(C=C)c1  93.4
C-N   [CH2]C=C (allyl radical) + C=Cc1cccc(C([NH])=O)c1  79.6
C-N   C=CC[NH] + C=Cc1cccc([C]=O)c1                      96.6
C-C   C=CCN[C]=O + C=Cc1c[c]ccc1                         101.1
C-C   C=CCNC(=O)c1c[c]ccc1 + [CH]=C (vinyl radical)      116.1
C-H   [CH]=CCNC(=O)c1cccc(C=C)c1 + [H] (hydrogen atom)   111.0
C-H   C=[C]CNC(=O)c1cccc(C=C)c1 + [H] (hydrogen atom)    109.4
C-H   C=C[CH]NC(=O)c1cccc(C=C)c1 + [H] (hydrogen atom)   79.1
N-H   C=CC[N]C(=O)c1cccc(C=C)c1 + [H] (hydrogen atom)    106.7
C-H   C=CCNC(=O)c1[c]ccc(C=C)c1 + [H] (hydrogen atom)    111.1
C-H   C=CCNC(=O)c1c[c]cc(C=C)c1 + [H] (hydrogen atom)    112.8
C-H   C=CCNC(=O)c1cc[c]c(C=C)c1 + [H] (hydrogen atom)    112.4
C-H   C=[C]c1cccc(C(=O)NCC=C)c1 + [H] (hydrogen atom)    103.6
C-H   [CH]=Cc1cccc(C(=O)NCC=C)c1 + [H] (hydrogen atom)   111.3
C-H   C=CCNC(=O)c1[c]c(C=C)ccc1 + [H] (hydrogen atom)    111.2

### C=CCNC(=O)c1cccc(C=O)c1

bond  radicals formed                                    bond dissociation enthalpy (kcal/mol)
C-C   [CH]=C (vinyl radical) + [CH2]NC(=O)c1cccc(C=O)c1  93.3
C-N   [CH2]C=C (allyl radical) + [NH]C(=O)c1cccc(C=O)c1  80.2
C-N   C=CC[NH] + O=[C]c1cccc(C=O)c1                      97.5
C-C   C=CCN[C]=O + O=Cc1c[c]ccc1                         101.4
C-C   C=CCNC(=O)c1c[c]ccc1 + [CH]=O (formyl radical)     99.2
C-H   [CH]=CCNC(=O)c1cccc(C=O)c1 + [H] (hydrogen atom)   111.1
C-H   C=[C]CNC(=O)c1cccc(C=O)c1 + [H] (hydrogen atom)    109.4
C-H   C=C[CH]NC(=O)c1cccc(C=O)c1 + [H] (hydrogen atom)   79.2
N-H   C=CC[N]C(=O)c1cccc(C=O)c1 + [H] (hydrogen atom)    106.7
C-H   C=CCNC(=O)c1[c]ccc(C=O)c1 + [H] (hydrogen atom)    111.3
C-H   C=CCNC(=O)c1c[c]cc(C=O)c1 + [H] (hydrogen atom)    113.2
C-H   C=CCNC(=O)c1cc[c]c(C=O)c1 + [H] (hydrogen atom)    113.6
C-H   C=CCNC(=O)c1cccc([C]=O)c1 + [H] (hydrogen atom)    91.3
C-H   C=CCNC(=O)c1[c]c(C=O)ccc1 + [H] (hydrogen atom)    112.1

### C=CCNC(=O)c1cccc(CC)c1

bond  radicals formed                                     bond dissociation enthalpy (kcal/mol)
C-C   [CH]=C (vinyl radical) + [CH2]NC(=O)c1cccc(CC)c1    93.3
C-N   [CH2]C=C (allyl radical) + CCc1cccc(C([NH])=O)c1    79.5
C-N   C=CC[NH] + CCc1cccc([C]=O)c1                        96.4
C-C   C=CCN[C]=O + CCc1c[c]ccc1                           101.2
C-C   C=CCNC(=O)c1c[c]ccc1 + [CH2]C (ethyl radical)       102.6
C-C   [CH2]c1cccc(C(=O)NCC=C)c1 + [CH3] (methyl radical)  77.9
C-H   [CH]=CCNC(=O)c1cccc(CC)c1 + [H] (hydrogen atom)     111.0
C-H   C=[C]CNC(=O)c1cccc(CC)c1 + [H] (hydrogen atom)      109.3
C-H   C=C[CH]NC(=O)c1cccc(CC)c1 + [H] (hydrogen atom)     79.0
N-H   C=CC[N]C(=O)c1cccc(CC)c1 + [H] (hydrogen atom)      106.4
C-H   C=CCNC(=O)c1[c]ccc(CC)c1 + [H] (hydrogen atom)      111.0
C-H   C=CCNC(=O)c1c[c]cc(CC)c1 + [H] (hydrogen atom)      112.7
C-H   C=CCNC(=O)c1cc[c]c(CC)c1 + [H] (hydrogen atom)      112.7
C-H   C=CCNC(=O)c1cccc([CH]C)c1 + [H] (hydrogen atom)     87.7
C-H   [CH2]Cc1cccc(C(=O)NCC=C)c1 + [H] (hydrogen atom)    101.9
C-H   C=CCNC(=O)c1[c]c(CC)ccc1 + [H] (hydrogen atom)      110.7

### C=CCNC(=O)c1cccc(CN)c1

bond  radicals formed                                    bond dissociation enthalpy (kcal/mol)
C-C   [CH]=C (vinyl radical) + [CH2]NC(=O)c1cccc(CN)c1   93.2
C-N   [CH2]C=C (allyl radical) + [NH]C(=O)c1cccc(CN)c1   79.7
C-N   C=CC[NH] + NCc1cccc([C]=O)c1                       96.6
C-C   C=CCN[C]=O + NCc1c[c]ccc1                          101.6
C-C   C=CCNC(=O)c1c[c]ccc1 + [CH2]N                      95.9
C-N   [CH2]c1cccc(C(=O)NCC=C)c1 + [NH2] (amino radical)  73.8
C-H   [CH]=CCNC(=O)c1cccc(CN)c1 + [H] (hydrogen atom)    111.1
C-H   C=[C]CNC(=O)c1cccc(CN)c1 + [H] (hydrogen atom)     109.5
C-H   C=C[CH]NC(=O)c1cccc(CN)c1 + [H] (hydrogen atom)    78.8
N-H   C=CC[N]C(=O)c1cccc(CN)c1 + [H] (hydrogen atom)     106.4
C-H   C=CCNC(=O)c1[c]ccc(CN)c1 + [H] (hydrogen atom)     111.2
C-H   C=CCNC(=O)c1c[c]cc(CN)c1 + [H] (hydrogen atom)     112.7
C-H   C=CCNC(=O)c1cc[c]c(CN)c1 + [H] (hydrogen atom)     112.7
C-H   C=CCNC(=O)c1cccc([CH]N)c1 + [H] (hydrogen atom)    80.7
N-H   C=CCNC(=O)c1cccc(C[NH])c1 + [H] (hydrogen atom)    99.9
C-H   C=CCNC(=O)c1[c]c(CN)ccc1 + [H] (hydrogen atom)     111.2

### C=CCNC(=O)c1cccc(F)c1

bond  radicals formed                                  bond dissociation enthalpy (kcal/mol)
C-C   [CH]=C (vinyl radical) + [CH2]NC(=O)c1cccc(F)c1  93.5
C-N   [CH2]C=C (allyl radical) + [NH]C(=O)c1cccc(F)c1  79.8
C-N   C=CC[NH] + O=[C]c1cccc(F)c1                      96.9
C-C   C=CCN[C]=O + Fc1c[c]ccc1                         100.9
C-F   C=CCNC(=O)c1c[c]ccc1 + [F] (fluorine atom)       126.3
C-H   [CH]=CCNC(=O)c1cccc(F)c1 + [H] (hydrogen atom)   111.6
C-H   C=[C]CNC(=O)c1cccc(F)c1 + [H] (hydrogen atom)    109.2
C-H   C=C[CH]NC(=O)c1cccc(F)c1 + [H] (hydrogen atom)   79.4
N-H   C=CC[N]C(=O)c1cccc(F)c1 + [H] (hydrogen atom)    106.5
C-H   C=CCNC(=O)c1[c]ccc(F)c1 + [H] (hydrogen atom)    111.9
C-H   C=CCNC(=O)c1c[c]cc(F)c1 + [H] (hydrogen atom)    113.2
C-H   C=CCNC(=O)c1cc[c]c(F)c1 + [H] (hydrogen atom)    115.4
C-H   C=CCNC(=O)c1[c]c(F)ccc1 + [H] (hydrogen atom)    113.6